Proton affinities of OCC(O)Cc1ccc(Cl)cc1 (calculated, gas phase, 298.15 K, from a machine-learned potential, ±0.02 eV)

ion formed	atom	proton affinity (eV)
OCC([OH2+])Cc1ccc(Cl)cc1	O	8.613
OC(C[OH2+])Cc1ccc(Cl)cc1	O	8.592